Bond dissociation enthalpies, calculated (isolated molecules, 298.15 K, some bonds left out, ±2 kJ/mol)

**C#Cc1cccc(NCBr)c1**

| bond | radicals formed | bond dissociation enthalpy (kJ/mol) |
| --- | --- | --- |
| C-C | [C]#C + BrCNc1c[c]ccc1 | 584 |
| C-H | [C]#Cc1cccc(NCBr)c1 + [H] (hydrogen atom) | 547 |
| C-H | C#Cc1[c]ccc(NCBr)c1 + [H] (hydrogen atom) | 481 |
| C-H | C#Cc1[c]c(NCBr)ccc1 + [H] (hydrogen atom) | 478 |
| C-H | C#Cc1cc[c]c(NCBr)c1 + [H] (hydrogen atom) | 473 |
| C-H | C#Cc1c[c]cc(NCBr)c1 + [H] (hydrogen atom) | 473 |
| C-N | C#Cc1c[c]ccc1 + [NH]CBr | 434 |
| C-H | C#Cc1cccc(N[CH]Br)c1 + [H] (hydrogen atom) | 403 |
| N-H | C#Cc1cccc([N]CBr)c1 + [H] (hydrogen atom) | 386 |
| C-N | C#Cc1cccc([NH])c1 + [CH2]Br | 322 |
| C-Br | C#Cc1cccc(N[CH2])c1 + [Br] (bromine atom) | 273 |

**C#Cc1cccc(NCC#N)c1**

| bond | radicals formed | bond dissociation enthalpy (kJ/mol) |
| --- | --- | --- |
| C-C | [C]#C + N#CCNc1c[c]ccc1 | 584 |
| C-H | [C]#Cc1cccc(NCC#N)c1 + [H] (hydrogen atom) | 547 |
| C-H | C#Cc1[c]ccc(NCC#N)c1 + [H] (hydrogen atom) | 481 |
| C-H | C#Cc1[c]c(NCC#N)ccc1 + [H] (hydrogen atom) | 476 |
| C-H | C#Cc1c[c]cc(NCC#N)c1 + [H] (hydrogen atom) | 473 |
| C-H | C#Cc1cc[c]c(NCC#N)c1 + [H] (hydrogen atom) | 471 |
| C-C | C#Cc1cccc(N[CH2])c1 + [C]#N | 454 |
| C-N | C#Cc1c[c]ccc1 + N#CC[NH] | 424 |
| N-H | C#Cc1cccc([N]CC#N)c1 + [H] (hydrogen atom) | 374 |
| C-H | C#Cc1cccc(N[CH]C#N)c1 + [H] (hydrogen atom) | 342 |
| C-N | C#Cc1cccc([NH])c1 + [CH2]C#N | 267 |

**C#Cc1cccc(NCC(=O)OC)c1**

| bond | radicals formed | bond dissociation enthalpy (kJ/mol) |
| --- | --- | --- |
| C-C | [C]#C + COC(=O)CNc1c[c]ccc1 | 585 |
| C-H | [C]#Cc1cccc(NCC(=O)OC)c1 + [H] (hydrogen atom) | 543 |
| C-H | C#Cc1[c]ccc(NCC(=O)OC)c1 + [H] (hydrogen atom) | 481 |
| C-H | C#Cc1[c]c(NCC(=O)OC)ccc1 + [H] (hydrogen atom) | 477 |
| C-H | C#Cc1cc[c]c(NCC(=O)OC)c1 + [H] (hydrogen atom) | 474 |
| C-H | C#Cc1c[c]cc(NCC(=O)OC)c1 + [H] (hydrogen atom) | 472 |
| C-O | C#Cc1cccc(NC[C]=O)c1 + C[O] (methoxy radical) | 427 |
| C-N | C#Cc1c[c]ccc1 + COC(=O)C[NH] | 424 |
| C-H | C#Cc1cccc(NCC(=O)O[CH2])c1 + [H] (hydrogen atom) | 418 |
| N-H | C#Cc1cccc([N]CC(=O)OC)c1 + [H] (hydrogen atom) | 388 |
| C-C | C#Cc1cccc(N[CH2])c1 + CO[C]=O | 356 |
| C-H | C#Cc1cccc(N[CH]C(=O)OC)c1 + [H] (hydrogen atom) | 333 |
| C-N | C#Cc1cccc([NH])c1 + [CH2]C(=O)OC | 294 |